Vibrations (computed, gas phase, harmonic):

C[C@@](CCN)(c1cc(Cl)ccn1)[C@H](N)OCc1ncc[nH]1, C14H20ClN5O:

Vibrational wavenumbers, cm⁻¹: 19, 29, 48, 66, 76, 92, 117, 125, 141, 166, 196, 204, 223, 233, 241, 256, 267, 280, 315, 337, 357, 364, 388, 392, 433, 457, 472, 515, 543, 552, 627, 631, 660, 679, 714, 740, 744, 768, 792, 813, 822, 837, 840, 861, 873, 890, 903, 935, 938, 976, 983, 992, 1000, 1016, 1025, 1046, 1085, 1094, 1113, 1119, 1125, 1125, 1137, 1142, 1172, 1186, 1187, 1217, 1238, 1260, 1278, 1288, 1308, 1324, 1328, 1342, 1374, 1388, 1391, 1412, 1419, 1424, 1438, 1467, 1473, 1498, 1502, 1508, 1509, 1517, 1521, 1524, 1600, 1604, 1628, 1654, 1663, 2982, 3031, 3041, 3051, 3058, 3086, 3092, 3118, 3140, 3144, 3166, 3226, 3230, 3255, 3280, 3371, 3498, 3519, 3589, 3608
Zero-point energy: 9.303 eV
Entropy at 298.15 K (vibrations below 60 cm^-1 counted as 60): 610.5 J/(mol K)
Rotational constants (GHz): 0.432, 0.188, 0.164

CC[C@@H]1CCCC[C@@H]2[C@@H]1CC[C@H]2C, C13H24:

Vibrational wavenumbers, cm⁻¹: 43, 66, 82, 105, 169, 199, 218, 244, 257, 287, 296, 328, 354, 366, 395, 442, 485, 536, 566, 587, 653, 746, 765, 808, 812, 846, 862, 885, 908, 927, 948, 962, 991, 1008, 1024, 1032, 1046, 1063, 1078, 1092, 1115, 1119, 1130, 1149, 1159, 1190, 1203, 1230, 1238, 1248, 1275, 1289, 1291, 1295, 1310, 1315, 1327, 1336, 1349, 1351, 1381, 1383, 1385, 1391, 1397, 1399, 1403, 1415, 1416, 1424, 1484, 1491, 1492, 1494, 1500, 1502, 1505, 1507, 1510, 1515, 1519, 2984, 2990, 2995, 3010, 3017, 3019, 3020, 3022, 3024, 3031, 3034, 3038, 3050, 3056, 3062, 3063, 3068, 3069, 3081, 3096, 3102, 3103, 3107, 3114
Zero-point energy: 9.489 eV
Entropy at 298.15 K (vibrations below 60 cm^-1 counted as 60): 473.3 J/(mol K)
Rotational constants (GHz): 1.118, 0.604, 0.482

CC(=O)O[C@@H]1CC[C@@H]1CCl, C7H11ClO2:

Vibrational wavenumbers, cm⁻¹: 44, 52, 82, 106, 117, 173, 203, 242, 339, 378, 419, 536, 605, 639, 687, 776, 788, 840, 902, 924, 930, 952, 978, 1027, 1062, 1073, 1120, 1137, 1145, 1199, 1227, 1254, 1264, 1270, 1282, 1301, 1314, 1386, 1397, 1416, 1480, 1487, 1489, 1491, 1511, 1798, 3066, 3082, 3084, 3088, 3099, 3116, 3137, 3141, 3148, 3152, 3183
Zero-point energy: 4.720 eV
Entropy at 298.15 K (vibrations below 60 cm^-1 counted as 60): 435.9 J/(mol K)
Rotational constants (GHz): 1.663, 0.705, 0.566

CC(=O)O[C@@H]1CC[C@H]1CCl, C7H11ClO2:

Vibrational wavenumbers, cm⁻¹: 46, 65, 68, 100, 108, 152, 206, 256, 324, 363, 444, 511, 587, 615, 681, 750, 807, 827, 881, 927, 952, 956, 1016, 1034, 1073, 1088, 1105, 1145, 1158, 1208, 1226, 1252, 1258, 1266, 1284, 1294, 1311, 1378, 1405, 1420, 1481, 1488, 1488, 1496, 1511, 1793, 3067, 3068, 3074, 3080, 3085, 3093, 3142, 3142, 3152, 3167, 3182
Zero-point energy: 4.715 eV
Entropy at 298.15 K (vibrations below 60 cm^-1 counted as 60): 439.6 J/(mol K)
Rotational constants (GHz): 1.779, 0.649, 0.509

CC(=O)O/C=C/[C@@H](C=O)C1CC1, C9H12O3:

Vibrational wavenumbers, cm⁻¹: 27, 47, 54, 69, 84, 105, 109, 178, 214, 256, 274, 335, 389, 432, 459, 485, 597, 637, 657, 780, 838, 842, 879, 915, 939, 960, 977, 994, 1012, 1055, 1067, 1072, 1082, 1105, 1145, 1158, 1202, 1206, 1222, 1257, 1261, 1300, 1309, 1330, 1411, 1411, 1434, 1476, 1480, 1487, 1519, 1722, 1780, 1818, 2912, 3046, 3067, 3142, 3146, 3149, 3153, 3172, 3185, 3232, 3242, 3245
Zero-point energy: 5.303 eV
Entropy at 298.15 K (vibrations below 60 cm^-1 counted as 60): 487.1 J/(mol K)
Rotational constants (GHz): 1.608, 0.432, 0.356

CC(=O)O/C=C\[C@@H](C=O)C1CC1, C9H12O3:

Vibrational wavenumbers, cm⁻¹: 25, 30, 63, 72, 74, 108, 119, 182, 209, 235, 290, 341, 415, 423, 534, 594, 599, 647, 726, 757, 785, 824, 835, 903, 937, 947, 958, 976, 996, 1042, 1052, 1070, 1077, 1087, 1138, 1159, 1168, 1202, 1224, 1244, 1260, 1276, 1314, 1400, 1404, 1412, 1430, 1475, 1480, 1488, 1516, 1725, 1779, 1821, 2930, 3032, 3066, 3140, 3143, 3151, 3160, 3185, 3207, 3232, 3246, 3247
Zero-point energy: 5.306 eV
Entropy at 298.15 K (vibrations below 60 cm^-1 counted as 60): 483.8 J/(mol K)
Rotational constants (GHz): 1.395, 0.524, 0.423